Calculated heats of reaction (gas phase, 298.15 K, ±0.02 eV)

| reaction | type | heat of reaction (eV) | Gibbs energy of reaction (eV) |
| --- | --- | --- | --- |
| C=CCON=O + water, O = O=NOCCCO | addition of water to the C=C bond | -0.436 | 0.036 |